Calculated conformers (isolated molecules, atoms numbered as in the SMILES, hydrogens last, ±0.4 kJ/mol)

N#C[C@@H](CC=O)Cc1ccccc1:

conformer  shape                                                                   ΔE (kJ/mol)
1          C2-C3-C4-C5 -171°; C3-C4-C5-O6 6°; C2-C3-C7-C8 -75°; C3-C7-C8-C9 76°    0.0
2          C2-C3-C4-C5 -164°; C3-C4-C5-O6 5°; C2-C3-C7-C8 67°; C3-C7-C8-C9 85°     2.0
3          C2-C3-C4-C5 -71°; C3-C4-C5-O6 -9°; C2-C3-C7-C8 174°; C3-C7-C8-C9 111°   4.8
4          C2-C3-C4-C5 64°; C3-C4-C5-O6 3°; C2-C3-C7-C8 -179°; C3-C7-C8-C9 105°    6.2
5          C2-C3-C4-C5 -150°; C3-C4-C5-O6 23°; C2-C3-C7-C8 -179°; C3-C7-C8-C9 97°  6.4

N#C[C@@H](CCl)CC=O:

conformer  shape                                                  ΔE (kJ/mol)
1          C2-C3-C4-Cl5 66°; C2-C3-C6-C7 167°; C3-C6-C7-O8 -5°    0.0
2          C2-C3-C4-Cl5 -173°; C2-C3-C6-C7 71°; C3-C6-C7-O8 7°    3.1
3          C2-C3-C4-Cl5 -176°; C2-C3-C6-C7 -63°; C3-C6-C7-O8 -1°  4.2
4          C2-C3-C4-Cl5 -63°; C2-C3-C6-C7 165°; C3-C6-C7-O8 -3°   4.8
5          C2-C3-C4-Cl5 179°; C2-C3-C6-C7 142°; C3-C6-C7-O8 -20°  8.2

N#C[C@@H](C[SiH3])CC=O:

conformer  shape                                                 ΔE (kJ/mol)
1          C2-C3-C4-Si5 -64°; C2-C3-C6-C7 165°; C3-C6-C7-O8 -6°  0.0
2          C2-C3-C4-Si5 63°; C2-C3-C6-C7 168°; C3-C6-C7-O8 -7°   2.3
3          C2-C3-C4-Si5 -62°; C2-C3-C6-C7 68°; C3-C6-C7-O8 8°    4.5
4          C2-C3-C4-Si5 -168°; C2-C3-C6-C7 68°; C3-C6-C7-O8 10°  5.1
5          C2-C3-C4-Si5 -179°; C2-C3-C6-C7 -66°; C3-C6-C7-O8 0°  7.0

N#CC[C@@H](C=O)CC=O:

conformer  shape                                                                   ΔE (kJ/mol)
1          C2-C3-C4-C5 -69°; C3-C4-C5-O6 141°; C3-C4-C7-C8 69°; C4-C7-C8-O9 3°     0.0
2          C2-C3-C4-C5 179°; C3-C4-C5-O6 5°; C3-C4-C7-C8 168°; C4-C7-C8-O9 0°      0.0
3          C2-C3-C4-C5 58°; C3-C4-C5-O6 129°; C3-C4-C7-C8 70°; C4-C7-C8-O9 1°      3.2
4          C2-C3-C4-C5 -69°; C3-C4-C5-O6 125°; C3-C4-C7-C8 164°; C4-C7-C8-O9 -14°  4.3
5          C2-C3-C4-C5 63°; C3-C4-C5-O6 79°; C3-C4-C7-C8 176°; C4-C7-C8-O9 3°      5.3

N#CC[C@@H](CC=O)C(N)=O:

conformer  shape                                                                                                                       ΔE (kJ/mol)
1          C2-C3-C4-C5 59°; C3-C4-C5-C6 -160°; C4-C5-C6-O7 -1°; C3-C4-C8-N9 154°; C4-C8-N9-H17 12°; hydrogen bond N9-H···O7 2.11 Å     0.0
2          C2-C3-C4-C5 -49°; C3-C4-C5-C6 -155°; C4-C5-C6-O7 -3°; C3-C4-C8-N9 176°; C4-C8-N9-H17 -175°; hydrogen bond N9-H···O7 2.04 Å  8.4
3          C2-C3-C4-C5 172°; C3-C4-C5-C6 -173°; C4-C5-C6-O7 8°; C3-C4-C8-N9 89°; C4-C8-N9-H17 -173°                                    9.5
4          C2-C3-C4-C5 166°; C3-C4-C5-C6 64°; C4-C5-C6-O7 -61°; C3-C4-C8-N9 71°; C4-C8-N9-H17 -11°                                     11.9

N#CC[C@@H](CC=O)CC(=O)O:

conformer  shape                                                                                    ΔE (kJ/mol)
1          C2-C3-C4-C5 -60°; C3-C4-C5-C6 -66°; C4-C5-C6-O7 -3°; C3-C4-C8-C9 67°; C4-C8-C9-O10 4°    0.0
2          C2-C3-C4-C5 -62°; C3-C4-C5-C6 -67°; C4-C5-C6-O7 -1°; C3-C4-C8-C9 167°; C4-C8-C9-O10 -5°  0.3
3          C2-C3-C4-C5 54°; C3-C4-C5-C6 61°; C4-C5-C6-O7 1°; C3-C4-C8-C9 168°; C4-C8-C9-O10 -3°     3.3
4          C2-C3-C4-C5 -63°; C3-C4-C5-C6 -70°; C4-C5-C6-O7 -2°; C3-C4-C8-C9 167°; C4-C8-C9-O10 80°  5.2
5          C2-C3-C4-C5 55°; C3-C4-C5-C6 62°; C4-C5-C6-O7 -3°; C3-C4-C8-C9 173°; C4-C8-C9-O10 83°    8.1